Bond lengths and angles (calculated, isolated molecules, atoms numbered as in the SMILES, hydrogens last)

CN(C)[C@@H]1CC[C@H](C#N)[C@@H](P(C)C)C1:

bond: length (Å)
- C1-N2: 1.454
- N2-C3: 1.455
- N2-C4: 1.466
- C4-C5: 1.527
- C5-C6: 1.521
- C6-C7: 1.538
- C7-C8: 1.466
- C8#N9: 1.157
- C7-C10: 1.543
- C10-P11: 1.865
- P11-C12: 1.838
- P11-C13: 1.841
- C10-C14: 1.532
- C14-C4: 1.530
- C1-H15: 1.102
- C1-H16: 1.087
- C1-H17: 1.088
- C3-H18: 1.087
- C3-H19: 1.102
- C3-H20: 1.088
- C4-H21: 1.105
- C5-H22: 1.093
- C5-H23: 1.088
- C6-H24: 1.090
- C6-H25: 1.090
- C7-H26: 1.095
- C10-H27: 1.095
- C12-H28: 1.092
- C12-H29: 1.086
- C12-H30: 1.090
- C13-H31: 1.088
- C13-H32: 1.090
- C13-H33: 1.092
- C14-H34: 1.087
- C14-H35: 1.094

angle: value (degrees)
- C1-N2-C3: 109.0
- C1-N2-C4: 111.6
- C3-N2-C4: 111.6
- N2-C4-C5: 111.5
- N2-C4-C14: 111.3
- C5-C4-C14: 107.5
- C4-C5-C6: 110.7
- C5-C6-C7: 110.6
- C6-C7-C8: 108.4
- C6-C7-C10: 112.3
- C8-C7-C10: 112.7
- C7-C8-N9: 177.6
- C7-C10-P11: 111.7
- C7-C10-C14: 108.3

C=CCCC(=O)OCN:

bond: length (Å)
- C1=C2: 1.332
- C2-C3: 1.497
- C3-C4: 1.529
- C4-C5: 1.508
- C5=O6: 1.207
- C5-O7: 1.340
- O7-C8: 1.460
- C8-N9: 1.416
- C1-H10: 1.082
- C1-H11: 1.081
- C2-H12: 1.086
- C3-H13: 1.091
- C3-H14: 1.089
- C4-H15: 1.092
- C4-H16: 1.088
- C8-H17: 1.086
- C8-H18: 1.086
- N9-H19: 1.009
- N9-H20: 1.009

angle: value (degrees)
- C1-C2-C3: 124.1
- C2-C3-C4: 111.3
- C3-C4-C5: 110.8
- C4-C5-O6: 124.3
- C4-C5-O7: 112.3
- O6-C5-O7: 123.4
- C5-O7-C8: 114.7
- O7-C8-N9: 110.6

Fc1ccc([C@@H](F)CCl)cc1:

bond: length (Å)
- F1-C2: 1.342
- C2:C3: 1.382
- C3:C4: 1.390
- C4:C5: 1.391
- C5-C6: 1.499
- C6-F7: 1.394
- C6-C8: 1.519
- C8-Cl9: 1.777
- C5:C10: 1.394
- C10:C11: 1.388
- C11:C2: 1.384
- C3-H12: 1.079
- C4-H13: 1.081
- C6-H14: 1.090
- C8-H15: 1.085
- C8-H16: 1.086
- C10-H17: 1.081
- C11-H18: 1.079

angle: value (degrees)
- F1-C2-C3: 118.8
- F1-C2-C11: 118.7
- C3-C2-C11: 122.4
- C2-C3-C4: 118.3
- C3-C4-C5: 120.7
- C4-C5-C6: 120.4
- C4-C5-C10: 119.5
- C6-C5-C10: 120.1
- C5-C6-F7: 109.6
- C5-C6-C8: 114.0
- F7-C6-C8: 105.3
- C6-C8-Cl9: 110.3
- C5-C10-C11: 120.5
- C10-C11-C2: 118.5